# Calculated reaction thermochemistry (isolated molecules, 298.15 K, from a machine-learned potential, ±0.6 kcal/mol)

reaction,heat of reaction (kcal/mol),Gibbs energy of reaction (kcal/mol)
FC(F)Oc1nn[nH]n1 + chlorine (ClCl) -> FC(F)(Cl)Oc1nn[nH]n1 + hydrogen chloride (Cl),-23.9,-22.8